Calculated conformers of O=C[C@H]1CCC=C1CF (gas phase, atoms numbered as in the SMILES, hydrogens last, from a machine-learned potential, ±0.4 kJ/mol)

conformer	shape	energy above the lowest (kJ/mol)
1	O1-C2-C3-C4 -114°; C6-C7-C8-F9 -127°	0.00
2	O1-C2-C3-C4 -124°; C6-C7-C8-F9 -10°	4.17